# Car of single atoms of C, C26, calculated

Start (Å):
C -4.65 -0.03 0.01
C -3.31 0.01 0.01
C -1.93 -0.06 0.12
C -0.44 0.02 0.00
C 0.83 0.12 0.05
C 2.19 0.02 -0.03
C 3.53 -0.04 -0.04
C 4.62 0.30 -0.06
C 4.74 1.65 0.06
C 3.57 1.96 -0.04
C 2.14 2.02 -0.06
C 1.63 3.30 0.09
C 0.56 3.73 -0.02
C -0.83 3.71 0.01
C -1.94 3.46 -0.03
C -2.65 2.22 0.03
C -3.84 1.91 0.01
C -4.62 1.40 -0.02
C -1.48 -1.37 -0.04
C -4.08 -1.47 0.13
C -3.41 -2.58 -0.03
C -2.15 -2.51 0.03
C 4.08 -1.50 0.04
C 1.51 -1.40 -0.00
C 2.13 -2.60 -0.05
C 3.41 -2.60 0.07

Relaxed: C26
Energy released: 3021 kJ/mol, ±2%

Relaxed positions (Å):
C -3.77 0.63 0.00
C -2.61 -0.28 0.01
C -1.57 -1.12 0.02
C -0.48 -2.06 0.01
C 0.84 -2.27 0.02
C 2.19 -1.77 0.02
C 3.43 -1.11 0.02
C 3.55 0.30 0.03
C 3.45 1.51 0.03
C 3.11 2.83 0.03
C 2.53 3.90 0.02
C 1.57 4.86 0.02
C 0.46 5.37 0.01
C -0.89 5.49 -0.00
C -2.04 5.05 -0.01
C -3.11 4.26 -0.01
C -3.66 3.13 -0.01
C -4.11 1.90 -0.01
C -1.82 -2.54 0.01
C -3.96 -0.78 0.00
C -4.11 -2.12 -0.00
C -3.11 -2.93 -0.00
C 4.43 -2.10 0.01
C 1.99 -3.13 0.01
C 3.05 -4.02 0.00
C 4.22 -3.35 0.01

# Car of single atoms of S and Zn, Zn22S4

Start (Å):
Zn (-7.50, 0.01, 0.06); Zn (-5.31, 0.03, 0.00); Zn (-3.07, 0.09, 0.04); Zn (-0.93, -0.01, -0.02); Zn (1.25, -0.09, 0.02); Zn (3.57, -0.05, 0.05); Zn (5.75, 0.10, 0.04); Zn (7.47, 0.38, -0.01); Zn (7.40, 2.75, -0.07); Zn (5.61, 2.99, 0.05); Zn (3.57, 3.28, -0.09); Zn (2.66, 5.23, -0.04); Zn (0.91, 5.93, -0.00); Zn (-1.21, 5.99, -0.08); Zn (-3.29, 5.47, -0.10); Zn (-4.21, 3.61, 0.01); Zn (-6.00, 3.07, -0.01); Zn (-7.43, 2.17, -0.07); S (-2.37, -2.25, -0.04); S (-6.63, -2.19, 0.02); S (-5.50, -4.13, 0.12); S (-3.47, -4.09, -0.07); Zn (6.61, -2.20, -0.02); Zn (2.36, -2.13, 0.04); Zn (3.35, -4.09, 0.01); Zn (5.51, -3.97, -0.04)

Relaxed: Zn22S4
Energy released: 32.9 eV, ±2%

Heated to 2200 K, 1.5 ps at each temperature: Zn14S4 and 8 Zn

# Heart of single atoms of H and O, H6O13

Start (Å):
O (0.08, 0.95, 0.05); O (0.48, 1.68, 0.10); O (1.21, 2.23, -0.05); O (2.69, 1.66, -0.09); O (3.17, 0.72, 0.00); H (2.75, -0.17, -0.06); O (2.23, -0.74, 0.09); O (1.57, -1.47, 0.00); H (0.81, -2.20, -0.02); O (0.21, -2.79, -0.01); H (-0.87, -2.13, 0.03); O (-1.42, -1.53, 0.10); H (-2.24, -0.94, 0.07); O (-2.83, -0.19, -0.01); H (-3.11, 0.74, -0.02); O (-2.89, 1.66, -0.03); O (-2.09, 2.11, -0.02); O (-1.34, 2.31, 0.06); H (-0.46, 1.77, 0.03)

Relaxed: HO3, 2 HO2, H2O (water), 2 O2 and HO
Energy released: 10192 kJ/mol, ±2%

Heated to 2200 K, 1.5 ps at each temperature: 2 HO2, H2O (water), 3 O2 (oxygen) and 2 HO

# Spiral of single atoms of C, C29

Start (Å):
C (-0.32, 0.69, -0.03); C (-1.32, -0.15, -0.09); C (-0.89, -1.29, 0.00); C (0.19, -1.90, -0.00); C (1.32, -1.62, 0.04); C (2.33, -0.79, 0.04); C (2.61, 0.60, -0.04); C (2.22, 1.63, 0.08); C (1.21, 2.68, -0.07); C (-0.12, 3.11, -0.04); C (-1.28, 3.01, -0.11); C (-2.41, 2.45, 0.05); C (-3.30, 1.42, -0.07); C (-3.75, 0.32, -0.01); C (-3.71, -0.95, 0.06); C (-3.46, -2.16, 0.06); C (-2.58, -3.30, -0.05); C (-1.48, -4.02, 0.00); C (-0.20, -4.39, 0.01); C (1.10, -4.39, 0.00); C (2.38, -3.94, -0.03); C (3.41, -3.23, 0.02); C (4.37, -2.23, 0.13); C (4.87, -1.06, -0.04); C (5.08, 0.25, -0.10); C (4.85, 1.59, 0.07); C (4.56, 2.78, 0.04); C (3.68, 3.77, -0.09); C (2.89, 4.60, -0.02)

Relaxed: C29
Energy released: 14.9 eV, ±2%

# Spring of single atoms of Be and O, Be12O13

Start (Å):
O (2.27, -0.04, 0.03); Be (1.81, 1.36, 0.23); O (0.50, 2.20, 0.49); Be (-0.92, 2.12, 0.83); O (-1.88, 1.15, 1.19); Be (-2.21, -0.22, 1.58); O (-1.53, -1.42, 1.80); Be (-0.55, -2.22, 2.16); O (0.93, -1.95, 2.34); Be (1.97, -0.99, 2.58); O (2.13, 0.37, 2.91); Be (1.48, 1.63, 3.29); O (0.32, 2.07, 3.43); Be (-1.21, 1.88, 3.88); O (-2.13, 0.85, 4.26); Be (-2.10, -0.57, 4.52); O (-1.37, -1.74, 4.82); Be (-0.11, -2.22, 5.07); O (1.24, -1.75, 5.30); Be (2.07, -0.61, 5.72); O (2.12, 0.81, 5.90); Be (1.24, 1.89, 6.28); O (-0.12, 2.15, 6.61); Be (-1.53, 1.70, 6.79); O (-2.15, 0.55, 7.24)

Relaxed: Be12O13
Energy released: 1396 kJ/mol, ±2%

# Tree of single atoms of C, C12

Start (Å):
C 0.13 0.01 -0.01
C -0.13 1.36 -0.00
C -0.05 2.81 -0.12
C 0.12 4.28 0.10
C -0.02 5.61 -0.09
C 0.07 6.80 -0.10
C -3.02 2.97 0.09
C -1.30 2.38 0.04
C 1.47 2.44 -0.03
C 2.90 2.85 -0.07
C -2.04 5.41 -0.03
C 2.05 5.44 0.04

Relaxed: C12
Energy released: 1807 kJ/mol, ±2%

Relaxed positions (Å):
C 0.25 -0.17 0.10
C 0.20 1.15 0.06
C 0.09 3.25 -0.01
C 0.06 4.58 -0.04
C -1.06 5.56 -0.09
C 0.21 6.62 -0.10
C -2.23 2.06 -0.01
C -0.92 2.16 0.01
C 1.20 2.27 0.04
C 2.52 2.35 0.07
C -1.20 6.87 -0.13
C 1.06 5.65 -0.06